## Computed geometry (isolated molecules, Å, at the energy minimum)

45
C17H22N2O2S2
O -1.59 -3.40 -4.16
H 1.47 2.16 3.27
H -2.12 -3.21 -0.95
H -1.45 1.49 -1.33
H -1.15 4.43 0.79
C -1.87 -2.65 -1.84
C 1.56 -1.68 -2.81
S -2.51 0.86 -0.81
C -2.07 1.11 0.94
C -0.10 0.87 2.59
C 3.70 -0.42 -0.01
C 2.18 -1.41 -1.62
H 0.94 4.13 1.91
C -1.04 -1.09 1.41
H -0.05 0.54 0.47
N 0.27 -2.06 -2.87
H -2.99 3.03 0.84
H -2.29 2.67 2.40
H -1.64 -1.36 2.28
C 0.84 2.06 2.39
C -0.76 0.38 1.28
H -0.41 3.03 0.06
H 4.65 -0.56 0.50
N -0.69 -2.06 0.67
C 3.64 -1.10 -1.38
C -2.12 2.59 1.33
H 4.07 -0.46 -2.15
H 4.20 -2.03 -1.35
C -0.44 -2.18 -1.75
H -2.89 0.61 1.46
H -2.52 -1.78 -1.84
H 2.08 -1.62 -3.75
H -0.87 1.10 3.33
C -2.30 -3.50 -3.04
C 0.10 -1.86 -0.49
H -0.80 -2.84 -3.97
C -0.86 3.40 0.99
O -3.28 -4.18 -2.97
C 1.44 -1.50 -0.44
H -0.34 3.73 3.03
H 1.51 1.81 1.56
C 0.16 3.40 2.12
S 2.37 -1.16 1.00
H 3.50 0.65 -0.09
H 0.48 0.04 3.00
SMILES: O=C(O)Cc1ncc2c(c1/N=C\[C@@H]1CCCCC[C@H]1S)SCC2